## Bonds broken and formed (computed, gas phase, 298.15 K, bond dissociation enthalpies in kcal/mol, ±0.5 kcal/mol)

CCNC(=O)NCC(C)C + BrBr → CBr + CC(C)CNC(=O)NCBr
Broken: C-C in CCNC(=O)NCC(C)C 83.4, Br-Br in BrBr 46.0
Formed: C-Br in CBr 70.2, C-Br in CC(C)CNC(=O)NCBr 66.8
ΔH = 129.4 - 137.0 = -7.6 kcal/mol